# Geometry (computed, isolated molecules, Å, at the energy minimum)

27
C8H13NO3S2
H 1.20 2.73 -1.34
H -4.98 -0.30 0.45
H 0.91 2.00 1.38
H 1.98 -2.02 0.66
S -0.90 1.68 -0.79
H -4.21 -1.43 -0.71
S 3.21 0.43 -1.10
C 0.84 1.70 -1.34
C 1.23 -1.28 0.99
H 0.90 1.28 -2.34
C -1.82 -0.76 0.14
O 0.88 -1.23 2.15
H -0.63 0.50 1.30
C -0.66 0.20 0.25
H -0.00 -1.92 -1.28
C 0.70 -0.40 -0.12
C 1.61 0.85 -0.33
H 1.52 -1.42 -1.68
H 3.85 0.13 0.05
O -1.73 -1.95 -0.04
H -4.08 -1.73 1.03
O -2.97 -0.12 0.33
H 2.34 1.01 1.72
N 0.61 -1.12 -1.38
C -4.14 -0.96 0.27
H 2.49 2.48 0.75
C 1.85 1.63 0.96

Structure: COC(=O)[C@@H]1SC[C@](C)(S)[C@@]1(N)C=O